# Calculated tautomeric equilibria (gas phase, 298.15 K, ±1.7 to 4 kJ/mol)

tautomer A	tautomer B	ΔH (A to B) (kJ/mol)	ΔG (A to B) (kJ/mol)	B at equilibrium (%)
C=CC(NC=CCC#N)NC(C)=O	C=CC(N=C(C)O)NC=CCC#N	59	61	<1
C=CC(NC=CCC#N)NC(C)=O	C=CC(N=CCCC#N)N=C(C)O	36	39	<1
C=CC(NC=CCC#N)NC(C)=O	C=CC(N=CCCC#N)NC(C)=O	-15	-12	>99
C=CC(NC=CCC#N)NC(C)=O	C=CC(NC=CCC#N)NC(=C)O	113	116	<1
COc1ccc(C(C)=NO)cc1	COc1ccc(C(C)N=O)cc1	79	79	<1
COC(=O)CC=NCC(F)(F)F	COC(=O)C=CNCC(F)(F)F	-25	-22	>99
COC(=O)CC=NCC(F)(F)F	COC(O)=CC=NCC(F)(F)F	38	45	<1
CC(=O)OCCS(C)=O	C=C(O)OCCS(C)=O	105	112	<1
CC(=O)NCOC(=O)c1ccccc1	C=C(O)NCOC(=O)c1ccccc1	107	110	<1
CC(=O)NCOC(=O)c1ccccc1	CC(O)=NCOC(=O)c1ccccc1	61	63	<1
CC(=O)C1CCCC(C#N)O1	CC(O)=C1CCCC(C#N)O1	37	37	<1
CC(=O)C1CCCC(C#N)O1	C=C(O)C1CCCC(C#N)O1	48	50	<1
CSc1cc(NCC2CCC(O)c3cncnc32)ccc1O	CSC1C=C(NCC2CCC(O)c3cncnc32)C=CC1=O	81	80	<1
Nc1ccc(C(=O)O)nc1	N=C1C=CC(C(=O)O)N=C1	132	131	<1
Nc1ccc(C(=O)O)nc1	N=C1C=CC(=C(O)O)N=C1	142	142	<1